Tautomeric equilibria (computed, gas phase, 298.15 K, from a machine-learned potential, ±0.5 kcal/mol)

{"tautomer_a": "CC(=O)COCC(F)(F)F", "tautomer_b": "CC(O)=COCC(F)(F)F", "delta_h_a_to_b_kcal_per_mol": 7.2, "delta_g_a_to_b_kcal_per_mol": 7.6, "b_at_equilibrium": "<1"}
{"tautomer_a": "CC(=O)COCC(F)(F)F", "tautomer_b": "C=C(O)COCC(F)(F)F", "delta_h_a_to_b_kcal_per_mol": 9.9, "delta_g_a_to_b_kcal_per_mol": 10.7, "b_at_equilibrium": "<1"}